Reaction enthalpies from bond strengths (calculated, isolated molecules, 298.15 K, bond dissociation enthalpies in kcal/mol, ±0.5 kcal/mol)

CC(C)(CC=O)C(N)=O + hydrogen chloride, Cl → CC(CCl)(CC=O)C(N)=O + hydrogen, [H][H]
Broken: C-H in CC(C)(CC=O)C(N)=O 101.0, Cl-H in hydrogen chloride, Cl 103.0
Formed: C-Cl in CC(CCl)(CC=O)C(N)=O 83.4, H-H in hydrogen, [H][H] 104.1
ΔH = 204.0 - 187.5 = 16.5 kcal/mol

ClCC=CC1CO1 + hydrogen sulfide, S → SC=CC1CO1 + chloromethane, CCl
Broken: C-C in ClCC=CC1CO1 100.5, S-H in hydrogen sulfide, S 90.9
Formed: C-S in SC=CC1CO1 87.3, C-H in chloromethane, CCl 99.1
ΔH = 191.4 - 186.4 = 5.0 kcal/mol

CC(=O)OCC=CCl + bromine, BrBr → CC(=O)OCBr + ClC=CBr
Broken: C-C in CC(=O)OCC=CCl 100.6, Br-Br in bromine, BrBr 46.0
Formed: C-Br in CC(=O)OCBr 66.2, C-Br in ClC=CBr 79.7
ΔH = 146.6 - 145.9 = 0.7 kcal/mol